# Geometry, calculated (isolated molecules, Å, at the energy minimum)

29
C10H15NO3
C -2.143 -2.508 1.080
O 0.939 1.354 -2.537
H -0.778 -2.693 -0.563
C 0.189 0.708 -1.851
H -3.455 -1.956 -0.230
H 1.417 -0.061 1.294
C -0.862 -0.586 -0.090
O -3.260 -2.763 0.263
C -1.852 -0.172 -1.164
H 0.331 2.124 1.738
C 0.508 -0.135 -0.627
H 1.060 -1.006 -0.996
H 0.524 2.578 0.030
H 2.817 2.135 2.008
N -1.175 0.595 -2.083
C 2.757 1.121 0.065
H -0.032 -2.226 0.959
H 2.812 3.300 0.671
H -1.630 1.027 -2.872
H -1.920 -3.448 1.582
C 1.350 0.584 0.413
H -2.379 -1.771 1.858
H -1.117 0.025 0.784
C 2.468 2.321 0.994
O -3.037 -0.413 -1.225
C -0.902 -2.058 0.317
H 2.805 1.430 -0.976
H 3.606 0.483 0.300
C 0.960 2.014 0.856
SMILES: O=C1NC(=O)[C@@H](C2CCC2)[C@@H]1CCO

42
C13H24O4S
H -2.488 -2.102 0.141
H -2.823 0.461 -4.085
H 0.641 -0.299 -1.060
H -2.077 2.090 -3.955
H -0.339 2.176 0.376
H 0.847 -0.780 2.884
H -1.563 1.635 -1.435
O -1.411 0.014 1.455
C 0.269 -1.741 1.034
H 4.724 0.184 0.791
C -0.761 -0.776 0.456
H -2.947 -1.277 2.026
C -0.139 0.241 -0.516
C 0.470 1.501 0.095
H 4.125 1.771 1.312
H 0.772 1.370 2.229
H 2.081 2.129 1.352
H 2.516 -0.290 0.389
C -1.276 0.586 -1.515
C 1.370 1.304 1.320
H -0.250 -2.547 1.558
C -1.916 1.045 -4.204
H 2.006 -1.939 2.258
C 4.365 0.760 1.650
H -1.471 -1.370 3.011
H 0.766 -2.213 0.183
O 0.507 1.247 -3.305
C 2.147 -0.010 1.387
O -0.512 -1.010 -3.447
C -1.781 -1.499 -0.426
H -1.539 0.953 -5.221
C -2.120 -0.698 2.445
H -2.527 0.046 3.124
C -2.438 -0.378 -1.221
H -3.177 0.139 -0.611
H -2.930 -0.741 -2.121
O 3.265 0.124 2.258
S -0.640 0.394 -3.167
H 5.153 0.819 2.396
H 1.029 1.991 -0.705
H -1.242 -2.162 -1.105
C 1.316 -1.146 1.968
SMILES: CO[C@@H]1CC[C@@H]2[C@@H](S(C)(=O)=O)CC[C@@]2(OC)CC1

42
C13H24O4S
H -2.539 2.223 -3.486
C -0.470 -1.336 -0.953
O -0.469 -1.952 1.425
H -0.389 1.512 -0.711
H -2.340 -1.797 -1.891
O 1.709 3.085 0.185
H 4.077 2.211 1.490
H 2.061 -1.203 -0.626
H -2.409 -1.831 -0.133
H -1.174 -3.552 0.286
C 0.179 -1.151 0.416
H 4.362 2.692 -0.201
S 2.269 1.773 0.026
C -1.997 -1.291 -0.987
C 2.313 -0.618 1.431
O -2.182 0.705 -2.211
H -1.034 -3.777 2.037
H 3.396 -0.542 1.351
C -2.600 0.100 -0.996
H -2.372 2.737 -1.800
H -3.858 1.918 -2.334
H -2.528 0.375 1.120
C 0.110 0.290 1.013
H 4.502 0.974 0.256
H 1.637 1.333 2.194
H 0.416 -3.801 1.027
H -2.840 1.842 0.224
O 2.185 1.115 -1.250
H -0.660 2.263 0.837
H -3.694 -0.000 -1.022
H -0.057 -0.587 -1.630
H 1.867 -2.546 0.498
H 2.084 -1.022 2.418
C -0.562 -3.335 1.164
C 1.677 -1.485 0.354
C 3.984 1.907 0.451
C -0.758 1.321 0.297
H -0.141 -2.303 -1.343
C -2.234 0.934 0.228
C -2.770 1.960 -2.457
H -0.325 0.143 2.005
C 1.575 0.715 1.298
SMILES: CO[C@@H]1CC[C@@H]2[C@H](S(C)(=O)=O)CC[C@]2(OC)CC1